Computed deprotonation enthalpies of C=C(C)CCC=O (isolated molecules, 298.15 K, machine-learned potential, ±0.4 kcal/mol)

ion formed: atom; deprotonation enthalpy (kcal/mol)
C=C(C)C[CH-]C=O: C; 360.1